Effects of one substituent, computed (isolated molecules, 298.15 K, ±2 kJ/mol):

**Bond dissociation enthalpy**

substituent: molecule; product; bond dissociation enthalpy (kJ/mol)
amino: NCSCO; NCS[CH]O + [H]; 378
acetamido: CC(=O)NCSCO; CC(=O)NCS[CH]O + [H]; 379
benzyl: OCSCCc1ccccc1; O[CH]SCCc1ccccc1 + [H]; 382
propynyl: CC#CCSCO; CC#CCS[CH]O + [H]; 382
methylthio: CSCSCO; CSCS[CH]O + [H]; 382
chloro: OCSCCl; O[CH]SCCl + [H]; 386
phenyl: OCSCc1ccccc1; O[CH]SCc1ccccc1 + [H]; 387
mercapto: OCSCS; O[CH]SCS + [H]; 387
trifluoromethyl: OCSCC(F)(F)F; O[CH]SCC(F)(F)F + [H]; 387
tert-butyl: CC(C)(C)CSCO; CC(C)(C)CS[CH]O + [H]; 388
ethynyl: C#CCSCO; C#CCS[CH]O + [H]; 390
hydroxymethyl: OCCSCO; O[CH]SCCO + [H]; 391

substituent: molecule; product; bond dissociation enthalpy (kJ/mol)
phenyl: O=C(OCc1ccccc1)c1cccc(F)c1; [O]C(=O)c1cccc(F)c1 + [CH2]c1ccccc1; 323
carboxy: O=C(O)COC(=O)c1cccc(F)c1; [CH2]C(=O)O + [O]C(=O)c1cccc(F)c1; 348
methoxycarbonyl: COC(=O)COC(=O)c1cccc(F)c1; [CH2]C(=O)OC + [O]C(=O)c1cccc(F)c1; 349
dimethylamino: CN(C)COC(=O)c1cccc(F)c1; [CH2]N(C)C + [O]C(=O)c1cccc(F)c1; 362
bromo: O=C(OCBr)c1cccc(F)c1; [O]C(=O)c1cccc(F)c1 + [CH2]Br; 364
acetamido: CC(=O)NCOC(=O)c1cccc(F)c1; [CH2]NC(C)=O + [O]C(=O)c1cccc(F)c1; 366
nitro: O=C(OC[N+](=O)[O-])c1cccc(F)c1; [O]C(=O)c1cccc(F)c1 + [CH2][N+](=O)[O-]; 366
cyclopropyl: O=C(OCC1CC1)c1cccc(F)c1; [O]C(=O)c1cccc(F)c1 + [CH2]C1CC1; 367
methylsulfonyl: CS(=O)(=O)COC(=O)c1cccc(F)c1; [CH2]S(C)(=O)=O + [O]C(=O)c1cccc(F)c1; 368
acetoxy: CC(=O)OCOC(=O)c1cccc(F)c1; [CH2]OC(C)=O + [O]C(=O)c1cccc(F)c1; 379
benzyl: O=C(OCCc1ccccc1)c1cccc(F)c1; [O]C(=O)c1cccc(F)c1 + [CH2]Cc1ccccc1; 382
hydroxy: O=C(OCO)c1cccc(F)c1; [O]C(=O)c1cccc(F)c1 + [CH2]O; 391

**Deprotonation enthalpy**

substituent: molecule; product; deprotonation enthalpy (kJ/mol)
methylsulfonyl: CS(=O)(=O)CNc1cccc(S(C)(=O)=O)c1; CS(=O)(=O)C[N-]c1cccc(S(C)(=O)=O)c1; 1408
mercapto: CS(=O)(=O)c1cccc(NCS)c1; CS(=O)(=O)c1cccc([N-]CS)c1; 1444
formyl: CS(=O)(=O)c1cccc(NCC=O)c1; CS(=O)(=O)c1cccc([N-]CC=O)c1; 1445
methylthio: CSCNc1cccc(S(C)(=O)=O)c1; CSC[N-]c1cccc(S(C)(=O)=O)c1; 1445
acetoxy: CC(=O)OCNc1cccc(S(C)(=O)=O)c1; CC(=O)OC[N-]c1cccc(S(C)(=O)=O)c1; 1452
acetyl: CC(=O)CNc1cccc(S(C)(=O)=O)c1; CC(=O)C[N-]c1cccc(S(C)(=O)=O)c1; 1453
hydroxy: CS(=O)(=O)c1cccc(NCO)c1; CS(=O)(=O)c1cccc([N-]CO)c1; 1455
ethynyl: C#CCNc1cccc(S(C)(=O)=O)c1; C#CC[N-]c1cccc(S(C)(=O)=O)c1; 1456
aminomethyl: CS(=O)(=O)c1cccc(NCCN)c1; CS(=O)(=O)c1cccc([N-]CCN)c1; 1461
isopropyl: CC(C)CNc1cccc(S(C)(=O)=O)c1; CC(C)C[N-]c1cccc(S(C)(=O)=O)c1; 1467
ethyl: CCCNc1cccc(S(C)(=O)=O)c1; CCC[N-]c1cccc(S(C)(=O)=O)c1; 1468
methyl: CCNc1cccc(S(C)(=O)=O)c1; CC[N-]c1cccc(S(C)(=O)=O)c1; 1471